## Enthalpies of isomers, calculated (gas phase, 298.15 K)

### C8H14O2S (±0.009 eV)

isomer: enthalpy above the lowest of these (eV)
CS[C@@H]1C[C@@H](C(C)C)OC1=O: 0.000
CS[C@@H]1C[C@H](C(C)C)OC1=O: 0.052

### C8H9NS (±0.02 eV)

C=Cc1cccnc1SC: 0.000
C=Cc1ncccc1SC: 0.113
Sc1cccnc1C1CC1: 0.301
C=Cc1csc(C2CC2)n1: 0.659
C#Cc1csc(C(C)C)n1: 0.997
C#Cc1nc(C(C)C)cs1: 1.049